Isomers (calculated, gas phase, 298.15 K, machine-learned potential, ±0.4 kcal/mol)

C6H4FNO2

isomer: relative enthalpy (kcal/mol)
O=[N+]([O-])c1cccc(F)c1: 73.6
O=[N+]([O-])c1ccc(F)cc1: 72.8
C#C[C@H]1C(=O)NC(=O)[C@@H]1F: 39.5
O=C(O)c1ncccc1F: 5.8
O=C(O)c1cccnc1F: 0.0

C12H19FN4O3SSi

C[Si](C)(CO[C@H]1CO[C@H]2NCS[C@H]12)c1cc(NO)nnc1F: 14.2
C[Si](C)(CO[C@H]1CO[C@@H]2NCS[C@H]21)c1cc(NO)nnc1F: 12.6
C[Si](C)(CO[C@H]1CO[C@H]2NCS[C@@H]12)c1cc(NO)nnc1F: 1.6
C[Si](C)(CO[C@H]1CO[C@@H]2NCS[C@@H]21)c1cc(NO)nnc1F: 0.0